## Calculated reaction enthalpies from bond strengths (isolated molecules, 298.15 K, bond dissociation enthalpies in kJ/mol, machine-learned potential, ±2 kJ/mol)

CC(=O)c1cccc2cc(N)[nH]c12 + Cl -> CC(=O)c1cccc2c(Cl)c(N)[nH]c12 + [H][H]
Broken: C-H in CC(=O)c1cccc2cc(N)[nH]c12 504.6, Cl-H in Cl 431.1
Formed: C-Cl in CC(=O)c1cccc2c(Cl)c(N)[nH]c12 434.9, H-H in [H][H] 435.4
ΔH = 935.7 - 870.3 = 65.4 kJ/mol